Geometry and vibrations of N#CC[C@@H](Cl)c1ccncc1, C8H7ClN2, calculated (gas phase, Å, at the energy minimum)

Harmonic vibrations (cm^-1): 24, 57, 118, 140, 187, 252, 295, 366, 380, 390, 504, 562, 572, 675, 748, 778, 816, 850, 880, 948, 973, 981, 1005, 1009, 1062, 1091, 1109, 1207, 1228, 1241, 1252, 1273, 1339, 1353, 1388, 1447, 1474, 1532, 1616, 1647, 2301, 3075, 3111, 3132, 3179, 3180, 3198, 3199
Zero-point energy: 354 kJ/mol
Entropy at 298.15 K (vibrations below 60 cm^-1 counted as 60): 416.0 J/(mol K)
Rotational constants (GHz): 1.196, 0.798, 0.562

18
C8H7ClN2
C 0.035 -1.486 -0.261
H 0.327 -1.514 1.877
H 0.583 -1.772 -1.155
C 2.138 -1.040 0.939
N 3.128 -0.447 0.869
C -1.529 1.886 0.453
N -0.982 2.691 -0.464
H -1.746 -0.069 1.309
C -0.363 -0.040 -0.348
H -2.221 2.352 1.142
C 0.881 -1.787 0.980
H 0.307 2.793 -2.059
C -1.256 0.530 0.553
H 1.100 -2.852 1.026
C -0.129 2.132 -1.322
Cl -1.401 -2.552 -0.204
H 0.915 0.393 -2.028
C 0.210 0.783 -1.307